# Tautomers, computed (gas phase, 298.15 K, machine-learned potential, ±2 kJ/mol)

| tautomer A | tautomer B | ΔH (A to B) (kJ/mol) | ΔG (A to B) (kJ/mol) | B at equilibrium (%) |
| --- | --- | --- | --- | --- |
| NC(=O)CC(=O)C=CCC=O | NC(O)=CC(=O)C=CCC=O | 12.4 | 13.0 | <1 |
| NC(=O)CC(=O)C=CCC=O | NC(O)=CC(=O)CC=CC=O | 4.1 | 7.8 | 4 |
| NC(=O)CC(=O)C=CCC=O | NC(=O)CC(=O)C=CC=CO | 9.6 | 11.4 | 1 |
| NC(=O)CC(=O)C=CCC=O | NC(=O)CC(O)=CC=CC=O | -2.1 | 0.7 | 43 |